**Bond strengths of N#Cc1cncc(CO)c1 (computed, isolated molecules, 298.15 K, ±2 kJ/mol)**

bond	radicals formed	bond dissociation enthalpy (kJ/mol)
C-C	[C]#N + OCc1c[c]cnc1	554
C-C	N#Cc1c[c]cnc1 + [CH2]O	419
C-O	[CH2]c1cncc(C#N)c1 + hydroxyl radical, [OH]	340
C-H	N#Cc1[c]ncc(CO)c1 + hydrogen atom, [H]	455
C-H	N#Cc1cn[c]c(CO)c1 + hydrogen atom, [H]	448
C-H	N#Cc1cncc([CH]O)c1 + hydrogen atom, [H]	344
O-H	N#Cc1cncc(C[O])c1 + hydrogen atom, [H]	441
C-H	N#Cc1[c]c(CO)cnc1 + hydrogen atom, [H]	480